**Computed enthalpies of isomers (isolated molecules, 298.15 K, from a machine-learned potential, ±1 kJ/mol)**

C8H14O2:

isomer	relative enthalpy (kJ/mol)
CO/C=C/[C@@H]1C[C@H]1COC	0.0
CO/C=C/[C@@H]1C[C@@H]1COC	0.1
CO/C=C\[C@@H]1C[C@H]1COC	2.0
CO/C=C\[C@@H]1C[C@@H]1COC	7.2

C15H29N2OPS:

isomer	relative enthalpy (kJ/mol)
CCC[P@@](C)[C@@]1(CC[C@H]2CNCO2)C[C@@]2(N)SCC[C@@H]12	0.0
CCC[P@@](C)[C@@]1(CC[C@@H]2CNCO2)C[C@]2(N)SCC[C@H]12	0.6
CCC[P@@](C)[C@@]1(CC[C@@H]2CNCO2)C[C@@]2(N)SCC[C@@H]12	12.1
CCC[P@@](C)[C@@]1(CC[C@@H]2CNCO2)C[C@]2(N)SCC[C@@H]12	95.3

C8H15O4P:

isomer	relative enthalpy (kJ/mol)
CC(=O)[C@@H]1CCC[C@H](P(=O)(O)O)C1	0.0
CC(=O)[C@@H]1CCC[C@@H](P(=O)(O)O)C1	0.6